# Heats of reaction (calculated, gas phase, 298.15 K, machine-learned potential, ±0.5 kcal/mol)

reaction	heat of reaction (kcal/mol)	Gibbs energy of reaction (kcal/mol)
CB(C)C(O)Cl + hydrogen chloride, Cl -> CB(C)CO + chlorine, ClCl	34.2	33.5